Distorted molecules: calculated positions (pm) and forces (nN, ±0.014); atoms in the order of the SMILES, hydrogens last

NC(=O)CC(=O)OO:

Energy above the relaxed shape: 445 zJ

13
positions, forces
N 171.7 -97.1 -10.5 9.880 -13.458 -8.606
C 156.7 -6.4 60.9 -2.114 26.947 14.989
O 245.6 82.9 100.6 -3.837 -6.378 -1.614
C 6.0 41.6 96.2 1.954 -15.696 -3.451
C -85.2 7.3 -23.4 -2.009 7.091 6.462
O -100.7 -92.3 -81.3 0.540 -5.381 -3.841
O -176.1 110.8 -37.8 4.649 1.088 3.713
O -258.7 93.8 -142.8 -1.995 -2.722 -3.399
H 101.1 -141.4 -51.3 -5.151 -4.197 -3.254
H 269.8 -120.7 -22.0 -0.515 -0.633 -1.051
H -19.2 -31.9 182.7 -0.154 2.095 -2.256
H 0.7 132.0 124.9 -0.142 10.332 2.930
H -235.3 -0.3 -164.5 -1.109 0.915 -0.622

Bond to hydrogen, length, relaxed length, force on H away from its neighbour:
N1–H9 92.8 100.5 7.353
N1–H10 101.6 100.2 -0.231
C4–H11 116.3 109.3 -2.969
C4–H12 95.0 108.5 10.725
O8–H13 99.4 97.9 -0.992

CN(C)/C=C/C=C\C=C\CCO:

Energy above the relaxed shape: 1190 zJ

29
positions, forces
C -278.8 -196.2 -329.8 -12.411 3.389 -1.646
N -232.2 -184.4 -202.7 4.169 -1.830 3.639
C -313.5 -141.3 -82.6 1.356 8.054 -11.224
C -98.2 -172.4 -212.6 -0.419 9.818 17.203
C -19.2 -93.3 -109.1 -9.354 -4.689 -1.176
C 116.3 -88.2 -120.1 5.094 3.255 6.164
C 208.1 -31.1 -18.6 -0.250 -3.986 -11.033
C 163.5 29.6 92.6 -6.958 1.538 8.096
C 235.8 90.9 186.3 2.355 1.461 0.781
C 180.8 155.4 313.3 19.260 -0.346 -0.814
C 197.1 297.5 314.3 -1.308 -6.004 -15.624
O 97.8 338.1 211.0 -4.836 7.240 16.018
H -314.3 -100.0 -377.6 1.156 -0.605 0.701
H -238.9 -249.9 -403.5 5.744 -3.097 -3.569
H -373.3 -254.4 -338.0 -0.476 0.494 1.391
H -271.3 -150.0 6.8 2.535 -2.417 5.515
H -318.3 -19.1 -96.1 -0.207 -4.051 0.698
H -407.0 -174.5 -111.0 -3.344 -1.553 0.969
H -46.2 -204.6 -284.9 5.030 -4.083 -9.229
H -81.6 -70.1 -12.9 2.602 0.036 -3.097
H 150.9 -130.8 -208.7 1.886 -0.700 -1.973
H 315.7 -18.1 -55.2 -2.429 -0.466 1.487
H 53.5 23.9 141.7 3.131 -0.488 -3.566
H 342.8 96.5 159.4 -0.422 0.624 1.246
H 246.8 126.0 399.1 -0.764 -1.084 -0.684
H 95.1 135.0 333.7 -16.241 -4.528 3.315
H 290.4 332.9 294.2 4.729 0.747 -2.326
H 173.0 355.4 378.6 -5.839 9.297 14.956
H 127.1 311.0 138.9 6.212 -6.021 -16.215

Bond to hydrogen, length, relaxed length, force on H away from its neighbour:
C1–H13 113.1 109.8 -1.173
C1–H14 99.5 108.8 6.616
C1–H15 111.3 108.8 0.043
C3–H16 99.2 108.8 6.258
C3–H17 123.0 109.7 -4.092
C3–H18 103.2 108.8 3.263
C4–H19 94.7 108.6 11.196
C5–H20 117.0 108.0 -3.927
C6–H21 104.2 108.4 2.590
C7–H22 114.4 108.3 -2.813
C8–H23 120.6 108.4 -4.285
C9–H24 110.5 108.6 -0.681
C10–H25 112.2 109.3 -0.689
C10–H26 90.4 109.1 17.162
C11–H27 101.8 109.6 5.053
C11–H28 89.8 108.9 18.266
O12–H29 82.4 96.3 18.375

C=CCOC/C=C/c1ccc(C#N)cc1:

Energy above the relaxed shape: 47 zJ

28
positions, forces
C -44.2 99.2 -407.4 -0.217 -0.105 -0.283
C 70.6 165.3 -419.9 -1.594 0.454 -0.062
C 168.9 175.5 -311.3 6.223 -4.138 -2.829
O 140.0 110.7 -192.6 -1.125 0.680 0.801
C 64.0 197.5 -111.9 -0.383 -0.194 0.773
C 10.8 124.7 6.8 -0.072 0.037 0.085
C 30.4 -5.5 29.6 0.011 0.051 -0.026
C -19.5 -80.9 144.9 -0.031 -0.007 0.026
C -112.3 -28.7 236.1 0.039 0.010 -0.031
C -155.6 -103.2 344.2 -0.025 -0.006 0.020
C -107.1 -233.0 363.4 -0.018 0.006 0.015
C -152.0 -310.3 475.5 -0.074 -0.127 0.182
N -188.4 -372.7 566.2 0.070 0.122 -0.179
C -15.7 -287.1 273.2 0.024 0.068 -0.054
C 27.0 -211.2 165.2 -0.020 -0.021 0.031
H -67.1 44.2 -317.2 -0.043 0.086 0.032
H -116.7 98.2 -487.3 0.060 -0.178 -0.039
H 92.9 219.2 -511.3 0.108 -0.026 0.129
H 265.5 115.6 -349.8 -2.816 1.975 0.880
H 209.0 274.0 -298.4 -0.197 1.449 0.516
H -19.6 239.9 -168.9 0.030 -0.032 0.007
H 126.2 281.7 -78.9 0.014 -0.021 -0.007
H -46.0 185.7 76.1 0.003 -0.007 0.014
H 89.9 -61.1 -41.8 0.002 -0.023 0.003
H -151.8 70.9 222.0 -0.005 0.001 -0.001
H -227.3 -62.3 413.9 0.021 -0.009 -0.014
H 21.3 -387.4 288.0 0.012 -0.043 0.007
H 98.0 -253.2 95.2 0.005 0.000 -0.002

Bond to hydrogen, length, relaxed length, force on H away from its neighbour:
C1–H16 108.1 108.1 -0.008
C1–H17 107.9 107.9 -0.010
C2–H18 108.4 108.4 -0.099
C3–H19 120.0 109.1 -3.535
C3–H20 107.1 109.7 1.321
C5–H21 109.7 109.7 -0.039
C5–H22 109.8 109.8 -0.010
C6–H23 108.4 108.4 0.003
C7–H24 108.3 108.3 0.011
C9–H25 108.1 108.1 0.003
C10–H26 108.0 108.0 -0.026
C14–H27 107.9 107.9 0.045
C15–H28 108.2 108.2 0.005